Reaction enthalpies from bond strengths, computed (gas phase, 298.15 K, bond dissociation enthalpies in kJ/mol, ±2 kJ/mol)

C#CCC1CC(=O)OC1=O + C (methane) -> C#CC (propyne) + CC1CC(=O)OC1=O: ΔH 7 kJ/mol
  broken: C-C in C#CCC1CC(=O)OC1=O 526, C-H in C (methane) 438
  formed: C-C in C#CC (propyne) 528, C-H in CC1CC(=O)OC1=O 429